Conformers (calculated, gas phase, atoms numbered as in the SMILES, hydrogens last, from a machine-learned potential, ±0.1 kcal/mol)

**Fc1ccc(C[SiH2]C(F)(F)F)cc1**

conformer: shape | ΔE (kcal/mol)
1: C4-C5-C6-Si7 -89°; C5-C6-Si7-C8 180°; C6-Si7-C8-F9 -60° | 0.00
2: C4-C5-C6-Si7 -94°; C5-C6-Si7-C8 63°; C6-Si7-C8-F9 48° | 0.23

**Fc1ccc(C[SiH2][C@H]2CO2)cc1**

1: C4-C5-C6-Si7 -92°; C5-C6-Si7-C8 -55°; C6-Si7-C8-C9 -127° | 0.00
2: C4-C5-C6-Si7 -107°; C5-C6-Si7-C8 63°; C6-Si7-C8-C9 -48° | 0.68
3: C4-C5-C6-Si7 -82°; C5-C6-Si7-C8 -57°; C6-Si7-C8-C9 94° | 0.95
4: C4-C5-C6-Si7 -89°; C5-C6-Si7-C8 -179°; C6-Si7-C8-C9 -134° | 1.10
5: C4-C5-C6-Si7 -92°; C5-C6-Si7-C8 55°; C6-Si7-C8-C9 98° | 1.30

**Fc1ccc([SiH2]CCl)cc1**

1: C4-C5-Si6-C7 -100°; C5-Si6-C7-Cl8 -64° | 0.00
2: C4-C5-Si6-C7 -89°; C5-Si6-C7-Cl8 180° | 0.29